# Effects of one substituent, computed (gas phase, 298.15 K, ±0.6 kcal/mol)

## Bond dissociation enthalpy

{"substituent": "isopropyl", "molecule": "CC(=O)C(NC(=O)c1ccccc1)C(C)C", "product": "CC(=O)C(NC(=O)c1c[c]ccc1)C(C)C + [H]", "bond_dissociation_enthalpy_kcal_per_mol": 112.8}
{"substituent": "cyano", "molecule": "CC(=O)C(C#N)NC(=O)c1ccccc1", "product": "CC(=O)C(C#N)NC(=O)c1c[c]ccc1 + [H]", "bond_dissociation_enthalpy_kcal_per_mol": 113.0}
{"substituent": "cyclopropyl", "molecule": "CC(=O)C(NC(=O)c1ccccc1)C1CC1", "product": "CC(=O)C(NC(=O)c1c[c]ccc1)C1CC1 + [H]", "bond_dissociation_enthalpy_kcal_per_mol": 112.7}
{"substituent": "dimethylamino", "molecule": "CC(=O)C(NC(=O)c1ccccc1)N(C)C", "product": "CC(=O)C(NC(=O)c1c[c]ccc1)N(C)C + [H]", "bond_dissociation_enthalpy_kcal_per_mol": 112.9}
{"substituent": "methylthio", "molecule": "CSC(NC(=O)c1ccccc1)C(C)=O", "product": "CSC(NC(=O)c1c[c]ccc1)C(C)=O + [H]", "bond_dissociation_enthalpy_kcal_per_mol": 112.9}
{"substituent": "methoxycarbonyl", "molecule": "COC(=O)C(NC(=O)c1ccccc1)C(C)=O", "product": "COC(=O)C(NC(=O)c1c[c]ccc1)C(C)=O + [H]", "bond_dissociation_enthalpy_kcal_per_mol": 112.9}
{"substituent": "ethyl", "molecule": "CCC(NC(=O)c1ccccc1)C(C)=O", "product": "CCC(NC(=O)c1c[c]ccc1)C(C)=O + [H]", "bond_dissociation_enthalpy_kcal_per_mol": 112.7}
{"substituent": "trifluoromethyl", "molecule": "CC(=O)C(NC(=O)c1ccccc1)C(F)(F)F", "product": "CC(=O)C(NC(=O)c1c[c]ccc1)C(F)(F)F + [H]", "bond_dissociation_enthalpy_kcal_per_mol": 113.0}
{"substituent": "fluoro", "molecule": "CC(=O)C(F)NC(=O)c1ccccc1", "product": "CC(=O)C(F)NC(=O)c1c[c]ccc1 + [H]", "bond_dissociation_enthalpy_kcal_per_mol": 113.0}
{"substituent": "methyl", "molecule": "CC(=O)C(C)NC(=O)c1ccccc1", "product": "CC(=O)C(C)NC(=O)c1c[c]ccc1 + [H]", "bond_dissociation_enthalpy_kcal_per_mol": 112.7}
{"substituent": "tert-butyl", "molecule": "CC(=O)C(NC(=O)c1ccccc1)C(C)(C)C", "product": "CC(=O)C(NC(=O)c1c[c]ccc1)C(C)(C)C + [H]", "bond_dissociation_enthalpy_kcal_per_mol": 112.9}
{"substituent": "acetamido", "molecule": "CC(=O)NC(NC(=O)c1ccccc1)C(C)=O", "product": "CC(=O)NC(NC(=O)c1c[c]ccc1)C(C)=O + [H]", "bond_dissociation_enthalpy_kcal_per_mol": 112.9}
{"substituent": "acetyl", "molecule": "CC(=O)C(NC(=O)c1ccccc1)C(C)=O", "product": "CC(=O)C(NC(=O)c1c[c]ccc1)C(C)=O + [H]", "bond_dissociation_enthalpy_kcal_per_mol": 112.9}
{"substituent": "formyl", "molecule": "CC(=O)C(C=O)NC(=O)c1ccccc1", "product": "CC(=O)C(C=O)NC(=O)c1c[c]ccc1 + [H]", "bond_dissociation_enthalpy_kcal_per_mol": 113.0}
{"substituent": "ethynyl", "molecule": "C#CC(NC(=O)c1ccccc1)C(C)=O", "product": "C#CC(NC(=O)c1c[c]ccc1)C(C)=O + [H]", "bond_dissociation_enthalpy_kcal_per_mol": 112.8}
{"substituent": "bromo", "molecule": "CC(=O)C(Br)NC(=O)c1ccccc1", "product": "CC(=O)C(Br)NC(=O)c1c[c]ccc1 + [H]", "bond_dissociation_enthalpy_kcal_per_mol": 112.9}
{"substituent": "H", "molecule": "CC(=O)CNC(=O)c1ccccc1", "product": "CC(=O)CNC(=O)c1c[c]ccc1 + [H]", "bond_dissociation_enthalpy_kcal_per_mol": 112.8}
{"substituent": "methoxy", "molecule": "COC(NC(=O)c1ccccc1)C(C)=O", "product": "COC(NC(=O)c1c[c]ccc1)C(C)=O + [H]", "bond_dissociation_enthalpy_kcal_per_mol": 112.7}
{"substituent": "amino", "molecule": "CC(=O)C(N)NC(=O)c1ccccc1", "product": "CC(=O)C(N)NC(=O)c1c[c]ccc1 + [H]", "bond_dissociation_enthalpy_kcal_per_mol": 112.8}
{"substituent": "aminomethyl", "molecule": "CC(=O)C(CN)NC(=O)c1ccccc1", "product": "CC(=O)C(CN)NC(=O)c1c[c]ccc1 + [H]", "bond_dissociation_enthalpy_kcal_per_mol": 112.7}

{"substituent": "methylsulfinyl", "molecule": "CS(=O)CCO", "product": "CS(=O)[CH]CO + [H]", "bond_dissociation_enthalpy_kcal_per_mol": 99.1}
{"substituent": "methoxy", "molecule": "COCCO", "product": "CO[CH]CO + [H]", "bond_dissociation_enthalpy_kcal_per_mol": 95.9}
{"substituent": "chloromethyl", "molecule": "OCCCCl", "product": "OC[CH]CCl + [H]", "bond_dissociation_enthalpy_kcal_per_mol": 99.6}
{"substituent": "amino", "molecule": "NCCO (ethanolamine)", "product": "N[CH]CO + [H]", "bond_dissociation_enthalpy_kcal_per_mol": 93.5}
{"substituent": "4-methoxyphenyl", "molecule": "COc1ccc(CCO)cc1", "product": "COc1ccc([CH]CO)cc1 + [H]", "bond_dissociation_enthalpy_kcal_per_mol": 89.5}
{"substituent": "methoxymethyl", "molecule": "COCCCO", "product": "COC[CH]CO + [H]", "bond_dissociation_enthalpy_kcal_per_mol": 101.1}
{"substituent": "difluoromethyl", "molecule": "OCCC(F)F", "product": "OC[CH]C(F)F + [H]", "bond_dissociation_enthalpy_kcal_per_mol": 102.9}
{"substituent": "carboxymethyl", "molecule": "O=C(O)CCCO", "product": "O=C(O)C[CH]CO + [H]", "bond_dissociation_enthalpy_kcal_per_mol": 99.3}
{"substituent": "oxiranyl", "molecule": "OCCC1CO1 ((2-hydroxyethyl)oxirane)", "product": "OC[CH]C1CO1 + [H]", "bond_dissociation_enthalpy_kcal_per_mol": 98.9}
{"substituent": "2-furyl", "molecule": "OCCc1ccco1 (2-(2-hydroxyethyl)furan)", "product": "OC[CH]c1ccco1 + [H]", "bond_dissociation_enthalpy_kcal_per_mol": 86.6}
{"substituent": "tert-butyl", "molecule": "CC(C)(C)CCO", "product": "CC(C)(C)[CH]CO + [H]", "bond_dissociation_enthalpy_kcal_per_mol": 99.5}
{"substituent": "hydroxy", "molecule": "OCCO (ethylene glycol)", "product": "O[CH]CO + [H]", "bond_dissociation_enthalpy_kcal_per_mol": 94.3}
{"substituent": "2-thienyl", "molecule": "OCCc1cccs1 (2-(2-hydroxyethyl)thiophene)", "product": "OC[CH]c1cccs1 + [H]", "bond_dissociation_enthalpy_kcal_per_mol": 86.7}
{"substituent": "cyano", "molecule": "N#CCCO", "product": "N#C[CH]CO + [H]", "bond_dissociation_enthalpy_kcal_per_mol": 94.8}
{"substituent": "propynyl", "molecule": "CC#CCCO", "product": "CC#C[CH]CO + [H]", "bond_dissociation_enthalpy_kcal_per_mol": 90.2}
{"substituent": "trimethylsilyl", "molecule": "C[Si](C)(C)CCO", "product": "C[Si](C)(C)[CH]CO + [H]", "bond_dissociation_enthalpy_kcal_per_mol": 98.1}
{"substituent": "fluoromethyl", "molecule": "OCCCF", "product": "OC[CH]CF + [H]", "bond_dissociation_enthalpy_kcal_per_mol": 100.9}
{"substituent": "propargyl", "molecule": "C#CCCCO", "product": "C#CC[CH]CO + [H]", "bond_dissociation_enthalpy_kcal_per_mol": 100.8}
{"substituent": "methylthio", "molecule": "CSCCO", "product": "CS[CH]CO + [H]", "bond_dissociation_enthalpy_kcal_per_mol": 94.1}
{"substituent": "dimethylphosphino", "molecule": "CP(C)CCO", "product": "CP(C)[CH]CO + [H]", "bond_dissociation_enthalpy_kcal_per_mol": 96.1}

## Loss of carbon dioxide

{"substituent": "phenyl", "molecule": "O=C(O)C(CF)Nc1ccccc1", "product": "FCCNc1ccccc1 + O=C=O", "reaction_enthalpy_kcal_per_mol": -7.4}
{"substituent": "nitro", "molecule": "O=C(O)C(CF)N[N+](=O)[O-]", "product": "O=[N+]([O-])NCCF + O=C=O", "reaction_enthalpy_kcal_per_mol": -8.5}
{"substituent": "2-hydroxyethyl", "molecule": "O=C(O)C(CF)NCCO", "product": "OCCNCCF + O=C=O", "reaction_enthalpy_kcal_per_mol": -6.5}
{"substituent": "H", "molecule": "NC(CF)C(=O)O", "product": "NCCF + O=C=O", "reaction_enthalpy_kcal_per_mol": -6.0}
{"substituent": "cyanomethyl", "molecule": "N#CCNC(CF)C(=O)O", "product": "N#CCNCCF + O=C=O", "reaction_enthalpy_kcal_per_mol": -7.9}
{"substituent": "propynyl", "molecule": "CC#CNC(CF)C(=O)O", "product": "CC#CNCCF + O=C=O", "reaction_enthalpy_kcal_per_mol": -7.7}